Computed conformers (gas phase, atoms numbered as in the SMILES, hydrogens last, from a machine-learned potential, ±0.4 kJ/mol)

**CC(=O)O[C@@H]1[C@@H]2[C@@H](c3ccc(Cl)cc3)[C@H]12**

| conformer | shape | energy above the lowest (kJ/mol) |
| --- | --- | --- |
| 1 | C1-C2-O4-C5 177°; C2-O4-C5-C6 -92°; C6-C7-C8-C9 32° | 0.00 |
| 2 | C1-C2-O4-C5 -179°; C2-O4-C5-C6 164°; C6-C7-C8-C9 -56° | 8.22 |
| 3 | C1-C2-O4-C5 5°; C2-O4-C5-C6 151°; C6-C7-C8-C9 126° | 32.27 |

**CC(=O)CC[C@@](C)(N)O**

| conformer | shape | energy above the lowest (kJ/mol) |
| --- | --- | --- |
| 1 | C1-C2-C4-C5 -174°; C2-C4-C5-C6 82°; C4-C5-C6-C7 73°; C5-C6-N8-H20 60°; C5-C6-O9-H22 -45°; hydrogen bond O9-H···O3 2.11 Å | 0.00 |
| 2 | C1-C2-C4-C5 -165°; C2-C4-C5-C6 83°; C4-C5-C6-C7 -175°; C5-C6-N8-H20 -46°; C5-C6-O9-H22 -86°; hydrogen bond N8-H···O3 2.29 Å | 3.64 |
| 3 | C1-C2-C4-C5 147°; C2-C4-C5-C6 -78°; C4-C5-C6-C7 -71°; C5-C6-N8-H20 59°; C5-C6-O9-H22 59° | 6.92 |
| 4 | C1-C2-C4-C5 93°; C2-C4-C5-C6 58°; C4-C5-C6-C7 155°; C5-C6-N8-H20 72°; C5-C6-O9-H22 -71°; hydrogen bond N8-H···O3 2.27 Å; hydrogen bond O9-H···O3 2.15 Å | 7.84 |
| 5 | C1-C2-C4-C5 80°; C2-C4-C5-C6 61°; C4-C5-C6-C7 56°; C5-C6-N8-H20 62°; C5-C6-O9-H22 82°; hydrogen bond O9-H···O3 2.18 Å | 7.91 |

**NC(=O)c1nnc(Sc2ccc(S(N)(=O)=O)c3ccccc23)o1**

| conformer | shape | energy above the lowest (kJ/mol) |
| --- | --- | --- |
| 1 | H24-N1-C2-O3 -179°; N1-C2-C4-N5 -1°; N6-C7-S8-C9 -149°; C7-S8-C9-C10 -115°; C11-C12-S13-N14 115° | 0.00 |
| 2 | H24-N1-C2-O3 180°; N1-C2-C4-N5 1°; N6-C7-S8-C9 5°; C7-S8-C9-C10 -107°; C11-C12-S13-N14 116° | 0.61 |
| 3 | H24-N1-C2-O3 180°; N1-C2-C4-N5 0°; N6-C7-S8-C9 -5°; C7-S8-C9-C10 108°; C11-C12-S13-N14 115° | 1.54 |
| 4 | H24-N1-C2-O3 -179°; N1-C2-C4-N5 -1°; N6-C7-S8-C9 145°; C7-S8-C9-C10 117°; C11-C12-S13-N14 116° | 1.78 |

**CCOC(=O)[C@@H](O)C(=O)O**

| conformer | shape | energy above the lowest (kJ/mol) |
| --- | --- | --- |
| 1 | C1-C2-O3-C4 -177°; C2-O3-C4-O5 -4°; O3-C4-C6-O7 169°; C4-C6-O7-H17 5°; C4-C6-C8-O9 64°; hydrogen bond O7-H···O5 1.98 Å; hydrogen bond O10-H···O7 1.90 Å | 0.00 |
| 2 | C1-C2-O3-C4 -81°; C2-O3-C4-O5 -6°; O3-C4-C6-O7 166°; C4-C6-O7-H17 7°; C4-C6-C8-O9 62°; hydrogen bond O7-H···O5 1.99 Å; hydrogen bond O10-H···O7 1.90 Å | 0.05 |
| 3 | C1-C2-O3-C4 84°; C2-O3-C4-O5 -3°; O3-C4-C6-O7 170°; C4-C6-O7-H17 5°; C4-C6-C8-O9 64°; hydrogen bond O7-H···O5 1.98 Å; hydrogen bond O10-H···O7 1.90 Å | 1.24 |
| 4 | C1-C2-O3-C4 82°; C2-O3-C4-O5 -1°; O3-C4-C6-O7 157°; C4-C6-O7-H17 46°; C4-C6-C8-O9 -91° | 8.74 |

**COC(=O)COC(=O)NCC(C)(C)C**

| conformer | shape | energy above the lowest (kJ/mol) |
| --- | --- | --- |
| 1 | C1-O2-C3-O4 4°; O2-C3-C5-O6 10°; C3-C5-O6-C7 70°; C5-O6-C7-O8 6°; O6-C7-N9-C10 174° | 0.00 |
| 2 | C1-O2-C3-O4 -1°; O2-C3-C5-O6 -176°; C3-C5-O6-C7 74°; C5-O6-C7-O8 8°; O6-C7-N9-C10 179° | 0.25 |
| 3 | C1-O2-C3-O4 1°; O2-C3-C5-O6 174°; C3-C5-O6-C7 -73°; C5-O6-C7-O8 -8°; O6-C7-N9-C10 -177° | 0.29 |
| 4 | C1-O2-C3-O4 5°; O2-C3-C5-O6 16°; C3-C5-O6-C7 68°; C5-O6-C7-O8 2°; O6-C7-N9-C10 -178° | 2.98 |

**O=C[C@@H]1N[C@@H]1c1cccs1**

| conformer | shape | energy above the lowest (kJ/mol) |
| --- | --- | --- |
| 1 | O1-C2-C3-N4 6°; N4-C5-C6-C7 6° | 0.00 |
| 2 | O1-C2-C3-N4 -156°; N4-C5-C6-C7 -172° | 0.46 |
| 3 | O1-C2-C3-N4 -154°; N4-C5-C6-C7 13° | 0.86 |
| 4 | O1-C2-C3-N4 -146°; N4-C5-C6-C7 32° | 4.94 |
| 5 | O1-C2-C3-N4 -153°; N4-C5-C6-C7 -126° | 5.90 |